## Bonds broken and formed (computed, isolated molecules, 298.15 K, bond dissociation enthalpies in kcal/mol, ±0.6 kcal/mol)

C=Cc1cncc(C)c1 + water (O) → C=C(O)c1cncc(C)c1 + hydrogen ([H][H])
Broken: C-H in C=Cc1cncc(C)c1 103.4, O-H in water (O) 118.6
Formed: C-O in C=C(O)c1cncc(C)c1 103.2, H-H in hydrogen ([H][H]) 104.1
ΔH = 222.0 - 207.3 = 14.7 kcal/mol

C=Cc1cncc(Cc2ccccc2)c1 + chloromethane (CCl) → propene (C=CC) + Clc1cncc(Cc2ccccc2)c1
Broken: C-C in C=Cc1cncc(Cc2ccccc2)c1 116.4, C-Cl in chloromethane (CCl) 83.6
Formed: C-C in propene (C=CC) 101.1, C-Cl in Clc1cncc(Cc2ccccc2)c1 96.4
ΔH = 200.0 - 197.5 = 2.5 kcal/mol

C=Cc1cncc(S(C)(=O)=O)c1 + ammonia (N) → CS(N)(=O)=O + 3-vinylpyridine (C=Cc1cccnc1)
Broken: S-C in C=Cc1cncc(S(C)(=O)=O)c1 81.9, N-H in ammonia (N) 107.2
Formed: S-N in CS(N)(=O)=O 78.4, C-H in 3-vinylpyridine (C=Cc1cccnc1) 113.0
ΔH = 189.1 - 191.4 = -2.3 kcal/mol